Geometry, computed (gas phase, Å, at the energy minimum):

11
C3H4O3S
C 0.165 0.949 0.217
O -1.617 0.371 1.999
C 1.510 -0.094 -1.821
H 2.042 -0.508 -2.642
O -0.248 -1.434 1.205
H 0.804 1.155 1.073
C 0.908 0.396 -0.901
O -1.939 -0.523 -0.296
H -0.156 -2.004 0.430
H -0.366 1.860 -0.059
S -1.102 -0.167 0.795

Structure: C#CCS(=O)(=O)O

15
C3H3F2N3O2S2
H 0.222 -2.621 0.937
C 1.069 1.143 -1.528
N -2.667 0.447 -0.566
C -0.608 0.137 0.186
H -0.863 -2.079 2.127
F 1.456 0.153 -2.366
S 0.496 -0.463 1.431
N 0.051 -1.993 1.707
N -1.945 -0.049 0.376
S -1.733 1.185 -1.745
F 0.967 2.276 -2.267
O 1.783 -0.492 0.824
C -0.280 0.810 -0.963
O 0.224 0.272 2.613
H 1.829 1.274 -0.766

Structure: NS(=O)(=O)c1nnsc1C(F)F

37
C10H19N5O3
H -2.406 0.423 -0.015
H 1.116 2.388 1.742
H 0.685 -1.227 1.797
C 0.366 -0.987 -3.120
H 0.636 0.228 -4.717
C 0.882 -0.472 -0.654
N 1.056 1.602 1.108
N 0.693 -0.763 -4.519
H -1.371 -0.392 3.634
C -1.561 -0.241 -0.178
H -0.690 -0.753 -2.980
C -1.384 -1.227 1.036
H 1.651 -1.036 -4.699
H -1.121 -2.224 0.689
H 1.793 -0.338 -0.074
H -0.308 2.703 -0.170
N -0.449 -0.749 3.412
C -0.040 0.709 1.389
C -0.213 0.468 -0.104
H -2.311 -1.304 1.599
C 0.420 1.895 -0.231
C 1.183 -0.167 -2.134
O -2.280 1.087 2.270
H -0.024 -2.092 4.806
H 1.334 3.066 -1.819
O 0.943 1.197 -2.455
O -0.975 2.794 2.178
H 0.501 -2.045 -2.892
N -1.217 1.616 1.980
C 1.363 2.057 -1.414
H -1.219 -2.586 3.806
H 2.389 1.829 -1.108
H -1.721 -0.777 -1.110
H 2.248 -0.377 -2.312
C -0.234 -0.676 1.985
N -0.324 -2.109 3.842
H 0.588 -1.518 -0.567

Structure: NC[C@@H]1C[C@@]23CC[C@H](NN)[C@@]2([N+](=O)[O-])N[C@H]3CO1

46
C18H22N2O4
C 0.990 -0.783 -1.907
C -0.103 -2.139 0.219
C 1.268 -1.987 0.142
H 0.913 -0.326 -3.948
C -2.594 1.588 1.337
H 1.696 1.865 -1.979
H -1.416 1.077 -0.347
H 0.100 1.642 -2.710
C 1.784 -0.897 2.974
C -2.382 -1.477 -0.675
N -0.349 -0.886 -1.808
N -2.129 0.807 0.310
C 1.830 -1.324 -0.947
O 2.055 -2.485 1.143
C 1.489 0.016 -3.086
H -0.881 4.583 1.217
C 2.713 -1.481 1.924
H -4.059 1.156 2.905
C 2.970 -0.176 -3.376
O 0.933 0.808 1.503
O -0.450 -0.148 2.996
H 3.544 -1.989 2.405
H 1.312 -1.691 3.547
C 0.730 0.017 2.391
H 3.586 0.235 -2.575
H 2.903 -1.225 -1.021
H -4.201 -1.282 1.702
C -3.584 -0.448 1.415
H -2.735 3.484 2.322
H -0.560 -2.638 1.062
C -0.869 -1.548 -0.781
C -2.722 -0.426 0.341
O -2.959 -1.209 -1.933
H -0.497 3.055 0.260
H 3.098 -0.690 1.279
H -2.773 -2.428 -0.312
H 2.376 -0.290 3.663
H -2.239 -0.848 -2.470
H -1.104 0.449 2.592
H 3.225 -1.228 -3.500
C -2.158 2.950 1.578
H 3.237 0.348 -4.293
C -1.128 3.560 0.979
C -3.508 0.821 2.042
H 1.479 2.089 -3.720
C 1.169 1.496 -2.860

Structure: C=Cc1ccc([C@@H](O)c2cc(OCCC(=O)O)cc(C(C)C)n2)[nH]1

22
C8H11NO2
C 0.019 0.447 0.120
H 0.844 -3.269 -0.872
H -3.188 2.237 -1.239
H 2.426 -3.223 -0.369
O -1.131 1.153 -0.036
C 1.109 1.185 0.587
C 0.140 -0.909 -0.158
H -3.596 1.869 0.440
H 3.428 -1.288 0.662
O 3.425 1.200 1.220
C -2.280 0.446 -0.479
H -2.086 0.009 -1.463
C 2.470 -0.817 0.501
C -3.417 1.434 -0.541
C 1.378 -1.537 0.036
H 3.191 2.116 1.379
H -0.697 -1.490 -0.510
N 1.487 -2.911 -0.187
H -4.326 0.934 -0.873
H 0.986 2.239 0.793
H -2.502 -0.364 0.219
C 2.319 0.540 0.770

Structure: CCOc1cc(N)cc(O)c1

17
C7H9Cl
H -1.427 -0.956 -0.419
C 1.466 -0.759 1.723
H 0.891 1.008 -0.847
C -1.461 0.534 -2.044
H 0.229 0.888 1.630
C 0.509 0.078 -0.416
C -0.955 -0.042 -0.755
H -2.827 1.108 -0.383
C 2.191 -1.631 2.365
Cl 3.889 -1.397 2.653
C 0.732 0.105 1.071
C -1.810 1.192 -0.736
H -2.241 0.006 -2.569
H 1.804 -2.553 2.769
H -0.743 1.034 -2.678
H 1.077 -0.742 -0.857
H -1.324 2.129 -0.504

Structure: ClC=C=CCC1CC1